Calculated proton affinity by substituent (gas phase, 298.15 K, from a machine-learned potential, ±0.02 eV):

{"substituent": "H", "molecule": "CC(=O)N(C)C[Si](C)(C)C", "product": "CC(=[OH+])N(C)C[Si](C)(C)C", "proton_affinity_ev": 9.695}
{"substituent": "mercapto", "molecule": "CN(C[Si](C)(C)C)C(=O)CS", "product": "CN(C[Si](C)(C)C)C(=[OH+])CS", "proton_affinity_ev": 9.733}
{"substituent": "allyl", "molecule": "C=CCCC(=O)N(C)C[Si](C)(C)C", "product": "C=CCCC(=[OH+])N(C)C[Si](C)(C)C", "proton_affinity_ev": 9.922}
{"substituent": "amino", "molecule": "CN(C[Si](C)(C)C)C(=O)CN", "product": "CN(C[Si](C)(C)C)C(=[OH+])CN", "proton_affinity_ev": 10.078}
{"substituent": "dimethylamino", "molecule": "CN(C)CC(=O)N(C)C[Si](C)(C)C", "product": "CN(C)CC(=[OH+])N(C)C[Si](C)(C)C", "proton_affinity_ev": 10.161}
{"substituent": "aminomethyl", "molecule": "CN(C[Si](C)(C)C)C(=O)CCN", "product": "CN(C[Si](C)(C)C)C(=[OH+])CCN", "proton_affinity_ev": 10.301}